Tautomeric equilibria, calculated (isolated molecules, 298.15 K, ±1.9 kJ/mol):

tautomer A: tautomer B; ΔH (A to B) (kJ/mol); ΔG (A to B) (kJ/mol)
- CC(CCN(C)C)C(=O)O: CC(CCN(C)C)=C(O)O; 85.8; 82.4